**Conformers of CC(C)(C)[C@H]1CS[C@H](S(=O)(=O)[C@@H]2CCCSCO2)C[C@@H]1O (calculated, isolated molecules, atoms numbered as in the SMILES, hydrogens last, from a machine-learned potential, ±0.1 kcal/mol)**

conformer	shape	ΔE (kcal/mol)
1	C1-C2-C5-C6 69°; S7-C8-S9-O10 -68°; C8-S9-C12-C13 168°; C19-C20-O21-H47 -68°; hydrogen bond O21-H···O10 1.89 Å	0.00
2	C1-C2-C5-C6 -81°; S7-C8-S9-O10 164°; C8-S9-C12-C13 176°; C19-C20-O21-H47 53°; C2 on C5 equatorial; S9 on C8 equatorial; O21 on C20 equatorial	1.19
3	C1-C2-C5-C6 68°; S7-C8-S9-O10 -57°; C8-S9-C12-C13 179°; C19-C20-O21-H47 62°	1.25
4	C1-C2-C5-C6 -81°; S7-C8-S9-O10 179°; C8-S9-C12-C13 -179°; C19-C20-O21-H47 -59°; C2 on C5 equatorial; S9 on C8 equatorial; O21 on C20 equatorial	1.85
5	C1-C2-C5-C6 -82°; S7-C8-S9-O10 -177°; C8-S9-C12-C13 -175°; C19-C20-O21-H47 53°; C2 on C5 equatorial; S9 on C8 equatorial; O21 on C20 equatorial	2.12